## Calculated conformers (gas phase, atoms numbered as in the SMILES, hydrogens last, machine-learned potential, ±0.1 kcal/mol)

### C=CC/C=C/[C@@H](O)CC(C)=O

conformer: shape | ΔE (kcal/mol)
1: C1-C2-C3-C4 117°; C2-C3-C4-C5 115°; C4-C5-C6-O7 -3°; C5-C6-O7-H20 -174°; C5-C6-C8-C9 177°; hydrogen bond O7-H···O11 2.09 Å | 0.00
2: C1-C2-C3-C4 118°; C2-C3-C4-C5 117°; C4-C5-C6-O7 128°; C5-C6-O7-H20 -177°; C5-C6-C8-C9 180°; hydrogen bond O7-H···O11 2.07 Å | 0.22
3: C1-C2-C3-C4 -9°; C2-C3-C4-C5 112°; C4-C5-C6-O7 -4°; C5-C6-O7-H20 73°; C5-C6-C8-C9 -64°; hydrogen bond O7-H···O11 1.98 Å | 0.28
4: C1-C2-C3-C4 -118°; C2-C3-C4-C5 9°; C4-C5-C6-O7 125°; C5-C6-O7-H20 -177°; C5-C6-C8-C9 -180°; hydrogen bond O7-H···O11 2.08 Å | 0.37
5: C1-C2-C3-C4 117°; C2-C3-C4-C5 -11°; C4-C5-C6-O7 127°; C5-C6-O7-H20 -177°; C5-C6-C8-C9 180°; hydrogen bond O7-H···O11 2.07 Å | 0.56

### C=CC/C=C\[C@@H](O)CC(C)=O

1: C1-C2-C3-C4 -7°; C2-C3-C4-C5 105°; C4-C5-C6-O7 158°; C5-C6-O7-H20 -176°; C5-C6-C8-C9 179°; hydrogen bond O7-H···O11 2.08 Å | 0.00
2: C1-C2-C3-C4 -121°; C2-C3-C4-C5 92°; C4-C5-C6-O7 144°; C5-C6-O7-H20 -177°; C5-C6-C8-C9 178°; hydrogen bond O7-H···O11 2.09 Å | 0.32
3: C1-C2-C3-C4 -6°; C2-C3-C4-C5 106°; C4-C5-C6-O7 162°; C5-C6-O7-H20 67°; C5-C6-C8-C9 -62°; hydrogen bond O7-H···O11 2.05 Å | 0.52
4: C1-C2-C3-C4 118°; C2-C3-C4-C5 111°; C4-C5-C6-O7 153°; C5-C6-O7-H20 -176°; C5-C6-C8-C9 180°; hydrogen bond O7-H···O11 2.08 Å | 0.77
5: C1-C2-C3-C4 122°; C2-C3-C4-C5 -121°; C4-C5-C6-O7 154°; C5-C6-O7-H20 -176°; C5-C6-C8-C9 179°; hydrogen bond O7-H···O11 2.09 Å | 1.18

### NS(=O)(=O)C[C@@](O)(C/N=C\C1CCCCCCC1)c1nnsn1

1: H24-N1-S2-O3 91°; N1-S2-C5-C6 -74°; S2-C5-C6-O7 56°; C5-C6-O7-H28 167°; C5-C6-C8-N9 -173°; hydrogen bond O7-H···N9 2.18 Å | 0.00
2: H24-N1-S2-O3 -79°; N1-S2-C5-C6 -87°; S2-C5-C6-O7 -69°; C5-C6-O7-H28 56°; C5-C6-C8-N9 47°; hydrogen bond N1-H···N9 2.04 Å; hydrogen bond O7-H···O3 1.98 Å | 0.18
3: H24-N1-S2-O3 -38°; N1-S2-C5-C6 100°; S2-C5-C6-O7 58°; C5-C6-O7-H28 -54°; C5-C6-C8-N9 64°; hydrogen bond N1-H···N23 2.13 Å; hydrogen bond O7-H···O4 1.92 Å | 1.61
4: H24-N1-S2-O3 -11°; N1-S2-C5-C6 -46°; S2-C5-C6-O7 76°; C5-C6-O7-H28 -52°; C5-C6-C8-N9 -50° | 1.94
5: H24-N1-S2-O3 6°; N1-S2-C5-C6 162°; S2-C5-C6-O7 -67°; C5-C6-O7-H28 51°; C5-C6-C8-N9 57°; hydrogen bond O7-H···O3 1.97 Å | 2.71

### NNc1nc(N)cc2c1CCC[C@@H]2C(=O)O

1: H17-N1-N2-C3 -23°; N1-N2-C3-N4 -14°; N4-C5-N6-H20 -22°; C12-C13-C14-O15 130°; C13-C14-O16-H30 -178° | 0.00
2: H17-N1-N2-C3 23°; N1-N2-C3-N4 14°; N4-C5-N6-H20 21°; C12-C13-C14-O15 -95°; C13-C14-O16-H30 -177° | 0.22
3: H17-N1-N2-C3 -89°; N1-N2-C3-N4 13°; N4-C5-N6-H20 -21°; C12-C13-C14-O15 91°; C13-C14-O16-H30 179° | 0.83
4: H17-N1-N2-C3 -86°; N1-N2-C3-N4 16°; N4-C5-N6-H20 154°; C12-C13-C14-O15 -87°; C13-C14-O16-H30 -176° | 0.94

### CP(C)[C@@H]1CC[C@@H]1[Si](C)(C)C

1: C1-P2-C4-C5 -170°; C6-C7-Si8-C9 -49° | 0.00
2: C1-P2-C4-C5 -174°; C6-C7-Si8-C9 174° | 1.88
3: C1-P2-C4-C5 -67°; C6-C7-Si8-C9 -166° | 2.85
4: C1-P2-C4-C5 65°; C6-C7-Si8-C9 -176° | 4.99

### CP(C)[C@@H]1CC[C@H]1[Si](C)(C)C

1: C1-P2-C4-C5 -82°; C6-C7-Si8-C9 51° | 0.00
2: C1-P2-C4-C5 163°; C6-C7-Si8-C9 170° | 0.62
3: C1-P2-C4-C5 41°; C6-C7-Si8-C9 170° | 0.93
4: C1-P2-C4-C5 68°; C6-C7-Si8-C9 67° | 1.90
5: C1-P2-C4-C5 -175°; C6-C7-Si8-C9 -41° | 2.19